Computed electron affinities of radicals (isolated molecules, 298.15 K, machine-learned potential, ±0.5 kcal/mol)

radical: anion; electron affinity (kcal/mol)
CN(C)CN=C[CH]C(=O)O: CN(C)CN=C[CH-]C(=O)O; 62.0
NCCC(CC=O)B([O])O: NCCC(CC=O)B([O-])O; 78.9
CN(C)CN=CCC([O])=O: CN(C)CN=CCC(=O)[O-]; 86.2